Electron affinities of radicals, calculated (gas phase, 298.15 K, machine-learned potential, ±0.02 eV)

radical: anion; electron affinity (eV)
CC1C[C](C(N)=O)CO1: CC1C[C-](C(N)=O)CO1; 1.526
CC1CC(C([NH])=O)CO1: CC1CC(C([NH-])=O)CO1; 3.045
CC1C[C](C=O)CO1: CC1C[C-](C=O)CO1; 1.792
CC1CC([O])CO1: CC1CC([O-])CO1; 2.121
CC1CC([S])CO1: CC1CC([S-])CO1; 2.330
CC1CO[C](C#N)C1: CC1CO[C-](C#N)C1; 0.997
CC1CO[C](C(=O)O)C1: CC1CO[C-](C(=O)O)C1; 1.122